## Bond strengths (calculated, gas phase, 298.15 K, from a machine-learned potential, ±2 kJ/mol)

### N#Cc1ccccc1C(F)(F)F

| bond | radicals formed | bond dissociation enthalpy (kJ/mol) |
| --- | --- | --- |
| C-C | [C]#N + FC(F)(F)c1[c]cccc1 | 548 |
| C-C | N#Cc1[c]cccc1 + F[C](F)F | 453 |
| C-F | N#Cc1ccccc1[C](F)F + [F] | 492 |
| C-H | N#Cc1[c]cccc1C(F)(F)F + [H] | 481 |
| C-H | N#Cc1c[c]ccc1C(F)(F)F + [H] | 476 |
| C-H | N#Cc1cc[c]cc1C(F)(F)F + [H] | 476 |
| C-H | N#Cc1ccc[c]c1C(F)(F)F + [H] | 480 |

### N#Cc1ccccc1C(N)=O

| bond | radicals formed | bond dissociation enthalpy (kJ/mol) |
| --- | --- | --- |
| C-C | [C]#N + NC(=O)c1[c]cccc1 | 546 |
| C-C | N#Cc1[c]cccc1 + N[C]=O | 422 |
| C-N | N#Cc1ccccc1[C]=O + [NH2] | 418 |
| C-H | N#Cc1[c]cccc1C(N)=O + [H] | 479 |
| C-H | N#Cc1c[c]ccc1C(N)=O + [H] | 476 |
| C-H | N#Cc1cc[c]cc1C(N)=O + [H] | 474 |
| C-H | N#Cc1ccc[c]c1C(N)=O + [H] | 483 |
| N-H | N#Cc1ccccc1C([NH])=O + [H] | 472 |

### N#Cc1ccccc1C1CC1

| bond | radicals formed | bond dissociation enthalpy (kJ/mol) |
| --- | --- | --- |
| C-C | [C]#N + [c]1ccccc1C1CC1 | 558 |
| C-C | N#Cc1[c]cccc1 + [CH]1CC1 | 479 |
| C-H | N#Cc1[c]cccc1C1CC1 + [H] | 478 |
| C-H | N#Cc1c[c]ccc1C1CC1 + [H] | 475 |
| C-H | N#Cc1cc[c]cc1C1CC1 + [H] | 472 |
| C-H | N#Cc1ccc[c]c1C1CC1 + [H] | 468 |
| C-H | N#Cc1ccccc1[C]1CC1 + [H] | 403 |
| C-H | N#Cc1ccccc1C1[CH]C1 + [H] | 453 |

### N#Cc1ccccc1Cc1ccccc1

| bond | radicals formed | bond dissociation enthalpy (kJ/mol) |
| --- | --- | --- |
| C-C | [C]#N + [c]1ccccc1Cc1ccccc1 | 564 |
| C-C | N#Cc1[c]cccc1 + [CH2]c1ccccc1 | 391 |
| C-C | [CH2]c1ccccc1C#N + [c]1ccccc1 | 379 |
| C-H | N#Cc1[c]cccc1Cc1ccccc1 + [H] | 478 |
| C-H | N#Cc1c[c]ccc1Cc1ccccc1 + [H] | 475 |
| C-H | N#Cc1cc[c]cc1Cc1ccccc1 + [H] | 472 |
| C-H | N#Cc1ccc[c]c1Cc1ccccc1 + [H] | 473 |
| C-H | N#Cc1ccccc1[CH]c1ccccc1 + [H] | 349 |
| C-H | N#Cc1ccccc1Cc1[c]cccc1 + [H] | 470 |
| C-H | N#Cc1ccccc1Cc1c[c]ccc1 + [H] | 471 |
| C-H | N#Cc1ccccc1Cc1cc[c]cc1 + [H] | 472 |